Distorted molecules, calculated positions (Å) and forces (eV/Å, ±0.009). Atoms in the order of the SMILES, hydrogens last

# O=C1[C@H](Cc2ccccc2)CC[C@H]1c1ccco1

Energy above the relaxed shape: 2.918 eV

34
positions, forces
O 0.843 -1.884 -0.063 0.007 0.000 0.003
C 0.072 -1.064 0.367 -0.010 -0.011 -0.001
C -1.349 -0.833 -0.132 -0.004 -0.003 -0.020
C -1.479 -0.951 -1.653 0.000 -0.013 0.027
C -0.780 0.151 -2.404 -0.021 -0.079 0.035
C -1.483 1.277 -2.834 -1.594 -0.276 0.469
C -0.838 2.312 -3.502 -7.211 -0.797 1.935
C 0.376 1.994 -3.593 7.209 11.452 -7.401
C 1.239 1.115 -3.331 2.638 -6.475 2.757
C 0.591 0.081 -2.664 0.473 -1.449 0.628
C -1.757 0.487 0.521 0.014 -0.014 0.010
C -1.017 0.477 1.863 -0.004 0.021 0.013
C 0.367 -0.078 1.508 0.001 0.012 -0.032
C 1.152 -0.671 2.610 -0.009 -0.026 0.020
C 2.409 -0.473 3.077 0.014 0.015 -0.008
C 2.594 -1.404 4.150 0.019 -0.010 0.022
C 1.435 -2.094 4.249 -0.017 -0.016 0.007
O 0.539 -1.663 3.319 0.014 0.013 -0.002
H -1.933 -1.640 0.324 -0.002 -0.004 0.007
H -2.539 -0.953 -1.916 0.014 0.001 0.000
H -1.065 -1.916 -1.946 -0.010 -0.001 -0.007
H -2.548 1.338 -2.648 -0.093 -0.148 0.100
H -1.402 3.173 -3.833 0.577 0.017 -0.125
H 1.032 3.036 -4.273 -1.624 -2.574 1.684
H 2.299 1.043 -3.529 -0.248 0.492 -0.196
H 1.146 -0.791 -2.345 -0.100 -0.148 0.090
H -2.835 0.585 0.633 -0.011 0.001 0.005
H -1.405 1.323 -0.086 -0.004 0.010 -0.007
H -1.507 -0.203 2.561 -0.007 -0.012 0.005
H -0.962 1.458 2.330 0.003 0.003 -0.004
H 0.969 0.714 1.051 0.000 0.000 0.004
H 3.117 0.242 2.697 -0.003 -0.002 0.003
H 3.470 -1.540 4.760 -0.015 0.008 -0.012
H 1.097 -2.883 4.895 0.003 0.012 -0.010

# O=C/C=C/C=C/Br

Energy above the relaxed shape: 6.217 eV

12
positions, forces
O -1.321 0.290 -3.239 -22.711 8.512 -23.287
C -0.594 0.003 -2.617 22.144 -8.172 24.537
C -0.848 0.387 -1.105 3.260 -2.279 4.553
C -0.056 -0.160 0.003 2.437 -2.271 -14.452
C 0.103 0.144 1.211 -6.579 4.849 9.415
C 0.932 -0.304 2.110 -0.373 1.392 3.390
Br 0.838 0.231 4.085 0.270 -0.829 -2.646
H 0.406 -0.554 -2.587 -0.439 0.043 -1.336
H -1.631 1.030 -0.753 -0.636 0.351 -0.486
H 1.010 -0.745 -0.387 -2.936 0.977 0.403
H -0.953 0.699 1.580 2.938 -0.778 -0.272
H 1.639 -0.916 1.708 2.624 -1.796 0.182

# C/N=C(/COC(F)(F)F)SC

Energy above the relaxed shape: 0.767 eV

19
positions, forces
C -2.315 -1.832 -0.273 2.203 2.618 0.537
N -1.754 -0.404 -0.420 0.173 -1.337 -0.499
C -0.478 -0.273 -0.446 -0.508 -1.401 0.420
C 0.069 1.093 -0.744 0.007 -0.021 3.351
O 0.893 1.615 0.405 -1.499 -0.888 -0.767
C 0.175 2.068 1.489 1.276 0.940 -3.291
F 1.090 2.515 2.280 0.496 0.495 1.744
F -0.537 1.137 2.073 -0.697 0.556 0.055
F -0.543 3.163 1.050 -0.405 -1.475 1.175
S 0.652 -1.684 -0.040 -0.908 1.455 -0.575
C 2.244 -0.977 -0.505 -1.047 1.729 -0.769
H -2.099 -2.128 0.737 -0.280 -0.324 0.558
H -1.770 -2.467 -0.924 0.385 -0.700 -0.729
H -3.332 -1.801 -0.503 -1.466 0.005 -0.157
H -0.754 1.739 -0.925 -0.675 0.573 -0.046
H 0.743 1.156 -1.517 1.463 -0.213 -1.824
H 2.447 -0.052 0.075 -0.039 -0.744 -0.406
H 2.286 -0.768 -1.604 0.067 -0.280 0.987
H 2.885 -1.755 -0.239 1.453 -0.989 0.235

# CC(=O)CC(=O)O/N=C/P(C)C

Energy above the relaxed shape: 0.846 eV

24
positions, forces
C -2.745 1.252 0.585 0.032 -0.004 -0.034
C -2.354 -0.141 0.173 -0.014 -0.037 0.065
O -2.304 -1.062 0.953 -0.006 0.038 -0.041
C -2.086 -0.371 -1.309 -0.004 0.013 -0.031
C -1.465 0.795 -2.036 -0.027 0.004 -0.007
O -1.985 1.406 -2.924 0.019 -0.012 0.018
O -0.206 1.178 -1.654 0.013 -0.003 0.034
N 0.265 0.441 -0.531 0.034 0.013 0.010
C 1.448 0.808 -0.229 0.099 -0.044 -0.153
P 2.248 0.145 1.261 -0.756 -0.395 0.555
C 1.238 -1.354 1.531 -0.626 0.214 0.255
C 3.615 -0.729 0.535 3.116 5.282 -1.982
H -3.538 1.627 -0.063 -0.011 0.005 -0.002
H -1.889 1.919 0.463 -0.006 -0.003 0.004
H -3.065 1.255 1.620 -0.007 -0.001 0.024
H -1.465 -1.259 -1.398 0.001 -0.002 0.005
H -3.043 -0.546 -1.801 0.003 -0.005 0.002
H 1.955 1.574 -0.815 -0.007 0.005 0.001
H 1.689 -1.923 2.343 0.032 0.023 -0.002
H 1.183 -1.974 0.637 0.030 0.052 -0.003
H 0.227 -1.076 1.823 -0.067 -0.138 0.035
H 3.480 -1.268 -0.341 -0.606 -1.566 -1.203
H 4.354 0.232 0.047 -1.925 -2.342 1.251
H 4.323 -1.088 1.211 0.683 -1.096 1.200